One bond to hydrogen stretched or pressed, calculated positions (Å) and forces (kcal/mol/Å, ±0.2). Atoms in the order of the SMILES, hydrogens last

molecule	bond	relaxed length (Å)	length (Å)	force on H, away from its neighbour (kcal/mol/Å)	energy above the relaxed shape (kcal/mol)
C[S@](=O)[C@@H](O)Cl	C1–H8	1.086	1.194	-62.1	3.7
O=[N+]([O-])C1C=CC=C1	C7–H12	1.079	1.403	-112.7	24.6
CC#C/C=C\C=N/C	C8–H17	1.092	1.201	-59.4	3.6
FC(F)[C@H]1C[C@@H]1/C=C/C1CCC1	C11–H24	1.089	1.416	-102.0	22.7

C[S@](=O)[C@@H](O)Cl

atom	x (Å)	y (Å)	z (Å)	Fx (kcal/mol/Å)	Fy (kcal/mol/Å)	Fz (kcal/mol/Å)
C1	-0.016	-0.080	-1.554	-24.8	-31.1	-39.7
S2	0.019	-1.090	-0.070	-1.3	-0.9	-1.4
O3	-1.399	-1.234	0.365	0.6	0.0	0.2
C4	0.583	0.285	1.048	-0.5	0.4	-0.2
O5	-0.510	1.028	1.342	0.7	0.4	0.0
Cl6	1.315	-0.501	2.485	0.0	-0.1	-0.1
H7	-0.594	0.820	-1.352	-1.0	-1.2	-1.6
H8	-0.542	-0.735	-2.403	27.3	34.1	44.2
H9	1.006	0.158	-1.845	-0.7	-1.1	-1.7
H10	1.359	0.886	0.583	0.1	0.1	0.1
H11	-1.268	0.405	1.323	-0.5	-0.4	0.0

O=[N+]([O-])C1C=CC=C1

atom	x (Å)	y (Å)	z (Å)	Fx (kcal/mol/Å)	Fy (kcal/mol/Å)	Fz (kcal/mol/Å)
O1	-0.035	-2.666	-1.230	-0.1	0.7	0.2
N2	0.295	-1.824	-0.408	0.2	-0.2	-0.3
O3	1.038	-2.011	0.538	0.2	0.0	0.3
C4	-0.270	-0.437	-0.580	-0.3	0.4	1.1
C5	-1.050	-0.003	0.630	0.8	0.7	-0.5
C6	-0.537	1.151	1.080	-0.5	4.2	4.0
C7	0.625	1.525	0.255	55.5	81.6	13.5
C8	0.815	0.598	-0.694	6.3	4.7	-2.5
H9	-0.887	-0.494	-1.475	0.1	0.4	0.0
H10	-1.894	-0.549	1.019	0.2	0.4	0.1
H11	-0.905	1.725	1.915	0.3	-0.1	-0.2
H12	1.403	2.676	0.448	-62.5	-92.5	-15.7
H13	1.582	0.571	-1.451	-0.2	-0.2	0.1

CC#C/C=C\C=N/C

atom	x (Å)	y (Å)	z (Å)	Fx (kcal/mol/Å)	Fy (kcal/mol/Å)	Fz (kcal/mol/Å)
C1	-1.808	-3.306	1.007	-0.4	-0.6	0.7
C2	-1.618	-1.969	0.461	0.4	0.8	-0.3
C3	-1.440	-0.858	0.017	-0.2	-0.1	0.1
C4	-1.281	0.452	-0.516	0.4	-0.4	0.1
C5	-0.121	1.140	-0.528	-0.2	-0.5	-0.2
C6	1.122	0.602	0.015	-0.5	-0.3	0.3
N7	2.267	1.171	0.047	-0.1	2.3	-2.5
C8	2.387	2.510	-0.516	-12.6	-1.5	-51.0
H9	-1.386	-3.374	2.008	-0.1	0.0	-0.2
H10	-1.316	-4.050	0.382	-0.1	0.1	-0.2
H11	-2.867	-3.553	1.065	0.4	0.0	-0.1
H12	-2.167	0.909	-0.937	-0.1	0.2	0.0
H13	-0.120	2.130	-0.960	0.3	0.0	-0.1
H14	1.060	-0.396	0.441	0.0	0.2	0.2
H15	1.737	3.222	-0.003	-0.7	-0.1	-2.0
H16	3.413	2.845	-0.403	-0.2	-0.2	-2.6
H17	2.112	2.525	-1.685	13.9	0.0	57.8

FC(F)[C@H]1C[C@@H]1/C=C/C1CCC1

atom	x (Å)	y (Å)	z (Å)	Fx (kcal/mol/Å)	Fy (kcal/mol/Å)	Fz (kcal/mol/Å)
F1	1.726	4.743	1.695	0.0	0.0	-0.1
C2	0.793	3.937	1.117	0.2	0.1	0.3
F3	-0.372	4.141	1.790	0.0	0.0	-0.1
C4	1.217	2.511	1.211	0.1	0.2	0.0
C5	0.937	1.738	2.460	-0.1	0.0	0.0
C6	0.169	1.425	1.200	0.0	-0.2	0.0
C7	0.446	0.178	0.468	0.3	0.0	-0.2
C8	-0.468	-0.522	-0.209	-0.2	0.0	0.1
C9	-0.197	-1.785	-0.940	-0.2	0.2	0.6
C10	-0.651	-1.909	-2.417	6.1	-4.4	-0.9
C11	-1.019	-3.382	-2.138	64.8	-48.0	-14.6
C12	-1.080	-3.024	-0.638	6.9	-4.2	-1.2
H13	0.649	4.285	0.095	0.0	0.0	-0.2
H14	2.138	2.305	0.684	-0.2	0.1	0.2
H15	0.406	2.244	3.251	0.0	0.0	-0.1
H16	1.683	1.026	2.778	0.2	-0.1	0.1
H17	-0.857	1.765	1.183	-0.3	0.1	0.0
H18	1.472	-0.181	0.497	-0.1	0.0	-0.1
H19	-1.494	-0.161	-0.234	-0.1	0.2	0.1
H20	0.858	-2.054	-0.852	-0.3	-0.2	-0.3
H21	0.082	-1.691	-3.191	-0.7	0.5	0.4
H22	-1.544	-1.308	-2.589	-1.1	-1.1	-0.3
H23	-1.916	-3.780	-2.605	5.4	-5.2	-1.9
H24	0.069	-4.245	-2.416	-78.7	61.8	19.7
H25	-2.085	-2.711	-0.351	-1.2	-0.4	-1.1
H26	-0.709	-3.745	0.088	-0.8	0.9	-0.3